Relaxed molecules, computed positions (Å). Atoms in no particular order

| atom | x (Å) | y (Å) | z (Å) |
| --- | --- | --- | --- |
| H1 | 3.66 | -1.29 | -2.30 |
| Br2 | -4.97 | -0.21 | 3.43 |
| C3 | -1.76 | 0.08 | 0.13 |
| H4 | 2.08 | -0.92 | -3.03 |
| H5 | -2.77 | -0.56 | 4.58 |
| C6 | -0.32 | -0.03 | 0.21 |
| C7 | -2.26 | -0.27 | 2.54 |
| H8 | 0.14 | -0.23 | 1.17 |
| H9 | -2.17 | 0.27 | -0.86 |
| H10 | 0.04 | 0.29 | -1.84 |
| H11 | 2.24 | -2.22 | -1.82 |
| C12 | 0.49 | 0.10 | -0.86 |
| C13 | -2.63 | -0.02 | 1.16 |
| C14 | 2.59 | -1.23 | -2.11 |
| H15 | 2.24 | 1.60 | -2.57 |
| H16 | -3.68 | 0.09 | 0.96 |
| H17 | 3.83 | 1.51 | -1.80 |
| C18 | 2.76 | 1.51 | -1.62 |
| P19 | 2.29 | -0.04 | -0.74 |
| C20 | -3.10 | -0.38 | 3.57 |
| H21 | -1.21 | -0.39 | 2.78 |
| H22 | 2.51 | 2.36 | -0.99 |

Bonds of each atom but hydrogen, with their lengths:
Br2: C20 1.88
C3: C6 1.45, H9 1.09, C13 1.35
C6: C3 1.45, H8 1.08, C12 1.35
C7: C13 1.45, C20 1.33, H21 1.08
C12: C6 1.35, H10 1.09, P19 1.81
C13: C3 1.35, C7 1.45, H16 1.07
C14: H1 1.09, H4 1.10, H11 1.09, P19 1.84
C18: H15 1.09, H17 1.09, P19 1.84, H22 1.09
P19: C12 1.81, C14 1.84, C18 1.84
C20: Br2 1.88, H5 1.08, C7 1.33

Double bonds: C3=C13, C6=C12, C7=C20

SMILES: CP(C)/C=C/C=C\C=C/Br

Atoms in the order of the SMILES: C18, P19, C14, C12, C6, C3, C13, C7, C20, Br2

---

| atom | x (Å) | y (Å) | z (Å) |
| --- | --- | --- | --- |
| O1 | -1.08 | 0.48 | -0.34 |
| H2 | 1.77 | 3.78 | -1.11 |
| H3 | 2.56 | -0.30 | 0.74 |
| H4 | 2.23 | 3.08 | 0.46 |
| C5 | -0.26 | -2.33 | 0.84 |
| C6 | 1.19 | -1.92 | 1.08 |
| H7 | 0.74 | 4.03 | 0.32 |
| O8 | 0.67 | 2.16 | -0.57 |
| O9 | 0.23 | -2.56 | -1.51 |
| H10 | 1.31 | -0.47 | -0.51 |
| C11 | -2.13 | 1.04 | -1.15 |
| H12 | -1.99 | -2.84 | -1.77 |
| P13 | -0.20 | 1.44 | 0.54 |
| C14 | 1.51 | -0.54 | 0.56 |
| H15 | -2.72 | 0.21 | -1.50 |
| C16 | -0.57 | -2.52 | -0.61 |
| H17 | -2.74 | 1.71 | -0.54 |
| H18 | -0.47 | -3.28 | 1.34 |
| O19 | 0.73 | 0.43 | 1.29 |
| H20 | -1.70 | 1.58 | -1.99 |
| H21 | 1.39 | -1.95 | 2.15 |
| H22 | -0.95 | -1.61 | 1.25 |
| C23 | 1.40 | 3.34 | -0.19 |
| H24 | 1.86 | -2.63 | 0.60 |
| O25 | -0.90 | 2.35 | 1.44 |
| O26 | -1.89 | -2.68 | -0.82 |

Bonds of each atom but hydrogen, with their lengths:
O1: C11 1.44, P13 1.57
C5: C6 1.53, C16 1.49, H18 1.09, H22 1.08
C6: C5 1.53, C14 1.51, H21 1.09, H24 1.09
O8: P13 1.58, C23 1.44
O9: C16 1.20
C11: O1 1.44, H15 1.08, H17 1.09, H20 1.09
P13: O1 1.57, O8 1.58, O19 1.56, O25 1.46
C14: H3 1.09, C6 1.51, H10 1.09, O19 1.44
C16: C5 1.49, O9 1.20, O26 1.35
O19: P13 1.56, C14 1.44
C23: H2 1.08, H4 1.09, H7 1.08, O8 1.44
O25: P13 1.46
O26: H12 0.97, C16 1.35

Double bonds: O9=C16, P13=O25

SMILES: COP(=O)(OC)OCCCC(=O)O

Atoms in the order of the SMILES: C23, O8, P13, O25, O1, C11, O19, C14, C6, C5, C16, O9, O26

---

| atom | x (Å) | y (Å) | z (Å) |
| --- | --- | --- | --- |
| H1 | -0.17 | -0.75 | -3.46 |
| N2 | -2.18 | 1.84 | 1.16 |
| C3 | 0.84 | 1.50 | 0.97 |
| H4 | 1.66 | -3.33 | -0.59 |
| C5 | 0.81 | -2.08 | -2.10 |
| O6 | 2.54 | -3.42 | -2.80 |
| H7 | 2.90 | 2.02 | 1.05 |
| C8 | -0.13 | -1.11 | -2.45 |
| O9 | -0.10 | 0.91 | 1.77 |
| H10 | -2.56 | 3.70 | 1.98 |
| H11 | 2.14 | 1.76 | 2.65 |
| C12 | -0.97 | -0.63 | -1.46 |
| H13 | -0.88 | 3.17 | 2.20 |
| H14 | -2.84 | -0.52 | 0.57 |
| C15 | -0.90 | -1.11 | -0.15 |
| C16 | -1.73 | 3.17 | 1.52 |
| H17 | 2.52 | 0.38 | 1.62 |
| H18 | -1.74 | -1.16 | 1.81 |
| C19 | 0.05 | -2.08 | 0.16 |
| C20 | -1.41 | 0.86 | 1.26 |
| C21 | -1.80 | -0.55 | 0.91 |
| C22 | 0.92 | -2.58 | -0.81 |
| O23 | 1.58 | -2.16 | -4.27 |
| C24 | 2.19 | 1.42 | 1.62 |
| H25 | -1.70 | 0.14 | -1.70 |
| H26 | -1.45 | 3.70 | 0.61 |
| N27 | 1.71 | -2.59 | -3.14 |
| O28 | 0.59 | 1.99 | -0.09 |
| H29 | 0.12 | -2.46 | 1.17 |

Bonds of each atom but hydrogen, with their lengths:
N2: C16 1.45, C20 1.25
C3: O9 1.37, C24 1.50, O28 1.19
C5: C8 1.40, C22 1.39, N27 1.47
O6: N27 1.22
C8: H1 1.07, C5 1.40, C12 1.38
O9: C3 1.37, C20 1.41
C12: C8 1.38, C15 1.40, H25 1.09
C15: C12 1.40, C19 1.39, C21 1.50
C16: N2 1.45, H10 1.09, H13 1.09, H26 1.09
C19: C15 1.39, C22 1.40, H29 1.08
C20: N2 1.25, O9 1.41, C21 1.50
C21: H14 1.09, C15 1.50, H18 1.09, C20 1.50
C22: H4 1.08, C5 1.39, C19 1.40
O23: N27 1.22
C24: C3 1.50, H7 1.09, H11 1.09, H17 1.09
N27: C5 1.47, O6 1.22, O23 1.22
O28: C3 1.19

Double bonds: N2=C20, C3=O28, O23=N27
Aromatic bonds: C5:C8, C5:C22, C8:C12, C12:C15, C15:C19, C19:C22

SMILES: C/N=C(/Cc1ccc([N+](=O)[O-])cc1)OC(C)=O

Atoms in the order of the SMILES: C16, N2, C20, C21, C15, C12, C8, C5, N27, O23, O6, C22, C19, O9, C3, C24, O28